## Conformers (calculated, gas phase, atoms numbered as in the SMILES, hydrogens last, machine-learned potential, ±0.4 kJ/mol)

### OB(O)/C=C\C=C/Cc1ccccc1

| conformer | shape | energy above the lowest (kJ/mol) |
| --- | --- | --- |
| 1 | H15-O1-B2-O3 0°; O1-B2-O3-H16 180°; O1-B2-C4-C5 -1°; C4-C5-C6-C7 178°; C6-C7-C8-C9 173° | 0.0 |
| 2 | H15-O1-B2-O3 -180°; O1-B2-O3-H16 0°; O1-B2-C4-C5 176°; C4-C5-C6-C7 -179°; C6-C7-C8-C9 -83° | 0.5 |
| 3 | H15-O1-B2-O3 -174°; O1-B2-O3-H16 1°; O1-B2-C4-C5 34°; C4-C5-C6-C7 -172°; C6-C7-C8-C9 80° | 3.2 |

### OB(O)/C=C/C=C\OC(F)(F)F

| conformer | shape | energy above the lowest (kJ/mol) |
| --- | --- | --- |
| 1 | H13-O1-B2-O3 0°; O1-B2-O3-H14 180°; O1-B2-C4-C5 0°; C4-C5-C6-C7 180°; C6-C7-O8-C9 172° | 0.0 |
| 2 | H13-O1-B2-O3 0°; O1-B2-O3-H14 0°; O1-B2-C4-C5 1°; C4-C5-C6-C7 -179°; C6-C7-O8-C9 179° | 9.5 |
| 3 | H13-O1-B2-O3 -179°; O1-B2-O3-H14 -179°; O1-B2-C4-C5 4°; C4-C5-C6-C7 180°; C6-C7-O8-C9 175° | 10.6 |

### OB(O)/C=C\C=C/OC(F)(F)F

| conformer | shape | energy above the lowest (kJ/mol) |
| --- | --- | --- |
| 1 | H13-O1-B2-O3 0°; O1-B2-O3-H14 -180°; O1-B2-C4-C5 0°; C4-C5-C6-C7 -180°; C6-C7-O8-C9 -178° | 0.0 |
| 2 | H13-O1-B2-O3 177°; O1-B2-O3-H14 174°; O1-B2-C4-C5 137°; C4-C5-C6-C7 175°; C6-C7-O8-C9 179° | 13.7 |
| 3 | H13-O1-B2-O3 -2°; O1-B2-O3-H14 5°; O1-B2-C4-C5 -143°; C4-C5-C6-C7 42°; C6-C7-O8-C9 -171° | 31.9 |

### OB(O)/C=C\C=C\OC(F)(F)F

| conformer | shape | energy above the lowest (kJ/mol) |
| --- | --- | --- |
| 1 | H13-O1-B2-O3 0°; O1-B2-O3-H14 -180°; O1-B2-C4-C5 0°; C4-C5-C6-C7 -180°; C6-C7-O8-C9 -174° | 0.0 |
| 2 | H13-O1-B2-O3 0°; O1-B2-O3-H14 0°; O1-B2-C4-C5 1°; C4-C5-C6-C7 180°; C6-C7-O8-C9 178° | 10.9 |
| 3 | H13-O1-B2-O3 -177°; O1-B2-O3-H14 -173°; O1-B2-C4-C5 -138°; C4-C5-C6-C7 -176°; C6-C7-O8-C9 -1° | 19.2 |